## Computed enthalpies of homolysis (gas phase, 298.15 K, ±0.5 kcal/mol)

### CCc1nc(OC(C)=O)cs1

| bond | radicals formed | enthalpy of homolysis (kcal/mol) |
| --- | --- | --- |
| C-C | methyl radical ([CH3]) + [CH2]c1nc(OC(C)=O)cs1 | 76.7 |
| C-C | ethyl radical ([CH2]C) + CC(=O)Oc1cs[c]n1 | 104.6 |
| C-O | CCc1n[c]cs1 + CC([O])=O | 102.2 |
| C-O | CCc1nc([O])cs1 + acetyl radical (C[C]=O) | 70.7 |
| C-C | CCc1nc(O[C]=O)cs1 + methyl radical ([CH3]) | 94.2 |
| C-H | [CH2]Cc1nc(OC(C)=O)cs1 + hydrogen atom ([H]) | 102.4 |
| C-H | C[CH]c1nc(OC(C)=O)cs1 + hydrogen atom ([H]) | 85.1 |
| C-H | [CH2]C(=O)Oc1csc(CC)n1 + hydrogen atom ([H]) | 98.1 |
| C-H | CCc1nc(OC(C)=O)[c]s1 + hydrogen atom ([H]) | 118.7 |

### CCc1nc(OC)cs1

| bond | radicals formed | enthalpy of homolysis (kcal/mol) |
| --- | --- | --- |
| C-C | methyl radical ([CH3]) + [CH2]c1nc(OC)cs1 | 74.1 |
| C-C | ethyl radical ([CH2]C) + COc1cs[c]n1 | 104.2 |
| C-O | CCc1n[c]cs1 + methoxy radical (C[O]) | 104.6 |
| C-O | CCc1nc([O])cs1 + methyl radical ([CH3]) | 60.1 |
| C-H | [CH2]Cc1nc(OC)cs1 + hydrogen atom ([H]) | 102.3 |
| C-H | C[CH]c1nc(OC)cs1 + hydrogen atom ([H]) | 83.0 |
| C-H | [CH2]Oc1csc(CC)n1 + hydrogen atom ([H]) | 98.0 |
| C-H | CCc1nc(OC)[c]s1 + hydrogen atom ([H]) | 119.4 |

### CCc1nc(S(C)(=O)=O)cs1

| bond | radicals formed | enthalpy of homolysis (kcal/mol) |
| --- | --- | --- |
| C-C | methyl radical ([CH3]) + [CH2]c1nc(S(C)(=O)=O)cs1 | 78.1 |
| C-C | ethyl radical ([CH2]C) + CS(=O)(=O)c1cs[c]n1 | 105.3 |
| C-S | CCc1n[c]cs1 + C[S](=O)=O | 83.0 |
| C-S | CCc1nc([S](=O)=O)cs1 + methyl radical ([CH3]) | 73.5 |
| C-H | [CH2]Cc1nc(S(C)(=O)=O)cs1 + hydrogen atom ([H]) | 101.8 |
| C-H | C[CH]c1nc(S(C)(=O)=O)cs1 + hydrogen atom ([H]) | 86.2 |
| C-H | [CH2]S(=O)(=O)c1csc(CC)n1 + hydrogen atom ([H]) | 104.7 |
| C-H | CCc1nc(S(C)(=O)=O)[c]s1 + hydrogen atom ([H]) | 120.8 |